# Reaction energies, computed (gas phase, 298.15 K, ±0.03 eV)

reaction	ΔH (eV)
CC#CCOC(C)=S + methane (C) ⇌ propyne (C#CC) + CCOC(C)=S	0.091
CC#CCOC(C)=S + hydrogen ([H][H]) ⇌ CC=CCOC(C)=S	-1.783
CC#CCOC(C)=S + chlorine (ClCl) ⇌ CC#CCOC(=S)CCl + hydrogen chloride (Cl)	-1.028
CC#CCOC(C)=S + chlorine (ClCl) ⇌ CC#CC(Cl)OC(C)=S + hydrogen chloride (Cl)	-1.153
CC(=O)CCC(=S)OCC#N + methane (C) ⇌ CCCC(C)=O + N#CCOC=S	0.472
CC(=O)CCC(=S)OCC#N + water (O) ⇌ CC(=O)CCC(=S)OCC(N)=O	-1.100
CC(=O)CCC(=S)OCC#N + hydrogen ([H][H]) ⇌ CC(O)CCC(=S)OCC#N	-0.552
CC(=O)CCC(=S)OCC#N + chlorine (ClCl) ⇌ CC(=O)CCC(=S)OC(Cl)C#N + hydrogen chloride (Cl)	-0.939
CC(=O)CCOC(=S)C[Si](C)(C)C + hydroxylamine (NO) ⇌ CC(CCOC(=S)C[Si](C)(C)C)=NO + water (O)	-0.471
CC(=O)CCOC(=S)C[Si](C)(C)C + methanol (CO) ⇌ COC(C)(O)CCOC(=S)C[Si](C)(C)C	-0.405
CC(=O)CCOC(=S)C[Si](C)(C)C + hydrogen cyanide (C#N) ⇌ CC(O)(C#N)CCOC(=S)C[Si](C)(C)C	-0.438
CC(=O)CCOC(=S)C[Si](C)(C)C + water (O) ⇌ CC(O)(O)CCOC(=S)C[Si](C)(C)C	-0.293
CC(=O)CCOC(C)=S + hydrogen cyanide (C#N) ⇌ CC(=S)OCCC(C)(O)C#N	-0.500
CC(=O)CCOC(C)=S + methanol (CO) ⇌ COC(C)(O)CCOC(C)=S	-0.364
CC(=O)CCOC(C)=S + hydrogen ([H][H]) ⇌ CC(=S)OCCC(C)O	-0.629
CC(=O)CCOC(C)=S + water (O) ⇌ CC(=S)OCCC(C)(O)O	-0.286